Computed reaction energies (isolated molecules, 298.15 K, ±0.03 eV):

reaction	reaction enthalpy (eV)	ΔG (eV)
OCC(=NO)C(F)(F)F + ClCl = ON=C(C(O)Cl)C(F)(F)F + Cl	-1.275	-1.238
OCC(=NO)C(F)(F)F + C = CC(F)(F)F + OCC=NO	-0.185	-0.266
OCC(=NO)C(F)(F)F = O=CC(=NO)C(F)(F)F + [H][H]	0.989	0.602
OCC(=NO)C(F)(F)F + [H][H] = OCC(NO)C(F)(F)F	-0.816	-0.445
OCC(=NO)C(F)(F)F + C = CC(CO)=NO + FC(F)F	-0.090	-0.190